# Bond lengths and angles (computed, isolated molecules, atoms numbered as in the SMILES, hydrogens last)

## COCC(O)(O)C[C@@H]1CO1

{"bond": "C1-O2", "length_angstrom": 1.412}
{"bond": "O2-C3", "length_angstrom": 1.418}
{"bond": "C3-C4", "length_angstrom": 1.522}
{"bond": "C4-O5", "length_angstrom": 1.409}
{"bond": "C4-O6", "length_angstrom": 1.406}
{"bond": "C4-C7", "length_angstrom": 1.515}
{"bond": "C7-C8", "length_angstrom": 1.497}
{"bond": "C8-C9", "length_angstrom": 1.460}
{"bond": "C9-O10", "length_angstrom": 1.431}
{"bond": "O10-C8", "length_angstrom": 1.438}
{"bond": "C1-H11", "length_angstrom": 1.093}
{"bond": "C1-H12", "length_angstrom": 1.086}
{"bond": "C1-H13", "length_angstrom": 1.093}
{"bond": "C3-H14", "length_angstrom": 1.094}
{"bond": "C3-H15", "length_angstrom": 1.092}
{"bond": "O5-H16", "length_angstrom": 0.963}
{"bond": "O6-H17", "length_angstrom": 0.962}
{"bond": "C7-H18", "length_angstrom": 1.091}
{"bond": "C7-H19", "length_angstrom": 1.089}
{"bond": "C8-H20", "length_angstrom": 1.083}
{"bond": "C9-H21", "length_angstrom": 1.083}
{"bond": "C9-H22", "length_angstrom": 1.082}

{"angle": "C1-O2-C3", "value_degrees": 112.0}
{"angle": "O2-C3-C4", "value_degrees": 105.4}
{"angle": "C3-C4-O5", "value_degrees": 109.1}
{"angle": "C3-C4-O6", "value_degrees": 109.4}
{"angle": "C3-C4-C7", "value_degrees": 113.4}
{"angle": "O5-C4-O6", "value_degrees": 111.5}
{"angle": "O5-C4-C7", "value_degrees": 107.2}
{"angle": "O6-C4-C7", "value_degrees": 106.4}
{"angle": "C4-C7-C8", "value_degrees": 113.3}
{"angle": "C7-C8-C9", "value_degrees": 121.0}
{"angle": "C7-C8-O10", "value_degrees": 115.8}
{"angle": "C9-C8-O10", "value_degrees": 59.2}
{"angle": "C8-C9-O10", "value_degrees": 59.6}
{"angle": "C9-O10-C8", "value_degrees": 61.2}

## Br[C@@H](CC[C@@H]1CO1)c1ccncc1

{"bond": "Br1-C2", "length_angstrom": 1.969}
{"bond": "C2-C3", "length_angstrom": 1.523}
{"bond": "C3-C4", "length_angstrom": 1.526}
{"bond": "C4-C5", "length_angstrom": 1.500}
{"bond": "C5-C6", "length_angstrom": 1.460}
{"bond": "C6-O7", "length_angstrom": 1.431}
{"bond": "C2-C8", "length_angstrom": 1.498}
{"bond": "C8:C9", "length_angstrom": 1.390}
{"bond": "C9:C10", "length_angstrom": 1.391}
{"bond": "C10:N11", "length_angstrom": 1.333}
{"bond": "N11:C12", "length_angstrom": 1.338}
{"bond": "C12:C13", "length_angstrom": 1.387}
{"bond": "O7-C5", "length_angstrom": 1.435}
{"bond": "C13:C8", "length_angstrom": 1.393}
{"bond": "C2-H14", "length_angstrom": 1.086}
{"bond": "C3-H15", "length_angstrom": 1.090}
{"bond": "C3-H16", "length_angstrom": 1.095}
{"bond": "C4-H17", "length_angstrom": 1.091}
{"bond": "C4-H18", "length_angstrom": 1.092}
{"bond": "C5-H19", "length_angstrom": 1.086}
{"bond": "C6-H20", "length_angstrom": 1.082}
{"bond": "C6-H21", "length_angstrom": 1.083}
{"bond": "C9-H22", "length_angstrom": 1.082}
{"bond": "C10-H23", "length_angstrom": 1.082}
{"bond": "C12-H24", "length_angstrom": 1.082}
{"bond": "C13-H25", "length_angstrom": 1.081}

{"angle": "Br1-C2-C3", "value_degrees": 109.6}
{"angle": "Br1-C2-C8", "value_degrees": 108.5}
{"angle": "C3-C2-C8", "value_degrees": 113.6}
{"angle": "C2-C3-C4", "value_degrees": 113.8}
{"angle": "C3-C4-C5", "value_degrees": 112.5}
{"angle": "C4-C5-C6", "value_degrees": 122.1}
{"angle": "C4-C5-O7", "value_degrees": 116.6}
{"angle": "C6-C5-O7", "value_degrees": 59.2}
{"angle": "C5-C6-O7", "value_degrees": 59.5}
{"angle": "C6-O7-C5", "value_degrees": 61.3}
{"angle": "C2-C8-C9", "value_degrees": 120.2}
{"angle": "C2-C8-C13", "value_degrees": 122.3}
{"angle": "C9-C8-C13", "value_degrees": 117.5}
{"angle": "C8-C9-C10", "value_degrees": 119.1}

## Br[C@@H](CC[C@H]1CO1)c1ccncc1

{"bond": "Br1-C2", "length_angstrom": 1.965}
{"bond": "C2-C3", "length_angstrom": 1.524}
{"bond": "C3-C4", "length_angstrom": 1.529}
{"bond": "C4-C5", "length_angstrom": 1.500}
{"bond": "C5-C6", "length_angstrom": 1.460}
{"bond": "C6-O7", "length_angstrom": 1.432}
{"bond": "C2-C8", "length_angstrom": 1.500}
{"bond": "C8:C9", "length_angstrom": 1.389}
{"bond": "C9:C10", "length_angstrom": 1.392}
{"bond": "C10:N11", "length_angstrom": 1.333}
{"bond": "N11:C12", "length_angstrom": 1.338}
{"bond": "C12:C13", "length_angstrom": 1.387}
{"bond": "O7-C5", "length_angstrom": 1.435}
{"bond": "C13:C8", "length_angstrom": 1.393}
{"bond": "C2-H14", "length_angstrom": 1.085}
{"bond": "C3-H15", "length_angstrom": 1.091}
{"bond": "C3-H16", "length_angstrom": 1.091}
{"bond": "C4-H17", "length_angstrom": 1.092}
{"bond": "C4-H18", "length_angstrom": 1.091}
{"bond": "C5-H19", "length_angstrom": 1.086}
{"bond": "C6-H20", "length_angstrom": 1.082}
{"bond": "C6-H21", "length_angstrom": 1.083}
{"bond": "C9-H22", "length_angstrom": 1.081}
{"bond": "C10-H23", "length_angstrom": 1.083}
{"bond": "C12-H24", "length_angstrom": 1.082}
{"bond": "C13-H25", "length_angstrom": 1.082}

{"angle": "Br1-C2-C3", "value_degrees": 108.4}
{"angle": "Br1-C2-C8", "value_degrees": 109.5}
{"angle": "C3-C2-C8", "value_degrees": 113.5}
{"angle": "C2-C3-C4", "value_degrees": 112.4}
{"angle": "C3-C4-C5", "value_degrees": 112.8}
{"angle": "C4-C5-C6", "value_degrees": 121.9}
{"angle": "C4-C5-O7", "value_degrees": 116.4}
{"angle": "C6-C5-O7", "value_degrees": 59.3}
{"angle": "C5-C6-O7", "value_degrees": 59.5}
{"angle": "C6-O7-C5", "value_degrees": 61.2}
{"angle": "C2-C8-C9", "value_degrees": 120.4}
{"angle": "C2-C8-C13", "value_degrees": 122.0}
{"angle": "C9-C8-C13", "value_degrees": 117.6}
{"angle": "C8-C9-C10", "value_degrees": 118.9}

## C=COB(O)[C@@H]1CCC[C@@](C(C)C)(S(C)(=O)=O)CN1

{"bond": "C1=C2", "length_angstrom": 1.327}
{"bond": "C2-O3", "length_angstrom": 1.372}
{"bond": "O3-B4", "length_angstrom": 1.363}
{"bond": "B4-O5", "length_angstrom": 1.361}
{"bond": "B4-C6", "length_angstrom": 1.580}
{"bond": "C6-C7", "length_angstrom": 1.534}
{"bond": "C7-C8", "length_angstrom": 1.527}
{"bond": "C8-C9", "length_angstrom": 1.530}
{"bond": "C9-C10", "length_angstrom": 1.546}
{"bond": "C10-C11", "length_angstrom": 1.554}
{"bond": "C11-C12", "length_angstrom": 1.530}
{"bond": "C11-C13", "length_angstrom": 1.528}
{"bond": "C10-S14", "length_angstrom": 1.822}
{"bond": "S14-C15", "length_angstrom": 1.773}
{"bond": "S14=O16", "length_angstrom": 1.438}
{"bond": "S14=O17", "length_angstrom": 1.436}
{"bond": "C10-C18", "length_angstrom": 1.539}
{"bond": "C18-N19", "length_angstrom": 1.463}
{"bond": "N19-C6", "length_angstrom": 1.474}
{"bond": "C1-H20", "length_angstrom": 1.079}
{"bond": "C1-H21", "length_angstrom": 1.078}
{"bond": "C2-H22", "length_angstrom": 1.081}
{"bond": "O5-H23", "length_angstrom": 0.963}
{"bond": "C6-H24", "length_angstrom": 1.100}
{"bond": "C7-H25", "length_angstrom": 1.096}
{"bond": "C7-H26", "length_angstrom": 1.092}
{"bond": "C8-H27", "length_angstrom": 1.091}
{"bond": "C8-H28", "length_angstrom": 1.089}
{"bond": "C9-H29", "length_angstrom": 1.091}
{"bond": "C9-H30", "length_angstrom": 1.091}
{"bond": "C11-H31", "length_angstrom": 1.095}
{"bond": "C12-H32", "length_angstrom": 1.087}
{"bond": "C12-H33", "length_angstrom": 1.087}
{"bond": "C12-H34", "length_angstrom": 1.090}
{"bond": "C13-H35", "length_angstrom": 1.090}
{"bond": "C13-H36", "length_angstrom": 1.090}
{"bond": "C13-H37", "length_angstrom": 1.089}
{"bond": "C15-H38", "length_angstrom": 1.083}
{"bond": "C15-H39", "length_angstrom": 1.085}
{"bond": "C15-H40", "length_angstrom": 1.088}
{"bond": "C18-H41", "length_angstrom": 1.096}
{"bond": "C18-H42", "length_angstrom": 1.089}
{"bond": "N19-H43", "length_angstrom": 1.011}

{"angle": "C1-C2-O3", "value_degrees": 120.8}
{"angle": "C2-O3-B4", "value_degrees": 121.5}
{"angle": "O3-B4-O5", "value_degrees": 120.3}
{"angle": "O3-B4-C6", "value_degrees": 118.8}
{"angle": "O5-B4-C6", "value_degrees": 120.8}
{"angle": "B4-C6-C7", "value_degrees": 107.1}
{"angle": "B4-C6-N19", "value_degrees": 108.7}
{"angle": "C7-C6-N19", "value_degrees": 111.9}
{"angle": "C6-C7-C8", "value_degrees": 116.0}
{"angle": "C7-C8-C9", "value_degrees": 113.0}
{"angle": "C8-C9-C10", "value_degrees": 117.5}
{"angle": "C9-C10-C11", "value_degrees": 109.7}
{"angle": "C9-C10-S14", "value_degrees": 104.9}
{"angle": "C9-C10-C18", "value_degrees": 110.9}

## N#C[C@@H](C=O)/C=C\Cc1ccccc1

{"bond": "N1#C2", "length_angstrom": 1.156}
{"bond": "C2-C3", "length_angstrom": 1.464}
{"bond": "C3-C4", "length_angstrom": 1.529}
{"bond": "C4=O5", "length_angstrom": 1.202}
{"bond": "C3-C6", "length_angstrom": 1.515}
{"bond": "C6=C7", "length_angstrom": 1.335}
{"bond": "C7-C8", "length_angstrom": 1.501}
{"bond": "C8-C9", "length_angstrom": 1.511}
{"bond": "C9:C10", "length_angstrom": 1.394}
{"bond": "C10:C11", "length_angstrom": 1.390}
{"bond": "C11:C12", "length_angstrom": 1.391}
{"bond": "C12:C13", "length_angstrom": 1.391}
{"bond": "C13:C14", "length_angstrom": 1.391}
{"bond": "C14:C9", "length_angstrom": 1.394}
{"bond": "C3-H15", "length_angstrom": 1.088}
{"bond": "C4-H16", "length_angstrom": 1.102}
{"bond": "C6-H17", "length_angstrom": 1.082}
{"bond": "C7-H18", "length_angstrom": 1.084}
{"bond": "C8-H19", "length_angstrom": 1.089}
{"bond": "C8-H20", "length_angstrom": 1.093}
{"bond": "C10-H21", "length_angstrom": 1.083}
{"bond": "C11-H22", "length_angstrom": 1.081}
{"bond": "C12-H23", "length_angstrom": 1.081}
{"bond": "C13-H24", "length_angstrom": 1.081}
{"bond": "C14-H25", "length_angstrom": 1.082}

{"angle": "N1-C2-C3", "value_degrees": 177.8}
{"angle": "C2-C3-C4", "value_degrees": 109.5}
{"angle": "C2-C3-C6", "value_degrees": 110.9}
{"angle": "C4-C3-C6", "value_degrees": 108.2}
{"angle": "C3-C4-O5", "value_degrees": 122.4}
{"angle": "C3-C6-C7", "value_degrees": 124.4}
{"angle": "C6-C7-C8", "value_degrees": 127.5}
{"angle": "C7-C8-C9", "value_degrees": 110.8}
{"angle": "C8-C9-C10", "value_degrees": 120.5}
{"angle": "C8-C9-C14", "value_degrees": 120.4}
{"angle": "C10-C9-C14", "value_degrees": 119.1}
{"angle": "C9-C10-C11", "value_degrees": 120.6}
{"angle": "C10-C11-C12", "value_degrees": 120.0}
{"angle": "C11-C12-C13", "value_degrees": 119.7}

## C=C[C@@H](S)OC/C=C\C(F)(F)F

{"bond": "C1=C2", "length_angstrom": 1.331}
{"bond": "C2-C3", "length_angstrom": 1.494}
{"bond": "C3-S4", "length_angstrom": 1.834}
{"bond": "C3-O5", "length_angstrom": 1.402}
{"bond": "O5-C6", "length_angstrom": 1.420}
{"bond": "C6-C7", "length_angstrom": 1.500}
{"bond": "C7=C8", "length_angstrom": 1.332}
{"bond": "C8-C9", "length_angstrom": 1.498}
{"bond": "C9-F10", "length_angstrom": 1.339}
{"bond": "C9-F11", "length_angstrom": 1.336}
{"bond": "C9-F12", "length_angstrom": 1.342}
{"bond": "C1-H13", "length_angstrom": 1.080}
{"bond": "C1-H14", "length_angstrom": 1.079}
{"bond": "C2-H15", "length_angstrom": 1.082}
{"bond": "C3-H16", "length_angstrom": 1.096}
{"bond": "S4-H17", "length_angstrom": 1.338}
{"bond": "C6-H18", "length_angstrom": 1.090}
{"bond": "C6-H19", "length_angstrom": 1.089}
{"bond": "C7-H20", "length_angstrom": 1.083}
{"bond": "C8-H21", "length_angstrom": 1.080}

{"angle": "C1-C2-C3", "value_degrees": 124.2}
{"angle": "C2-C3-S4", "value_degrees": 110.1}
{"angle": "C2-C3-O5", "value_degrees": 109.6}
{"angle": "S4-C3-O5", "value_degrees": 113.0}
{"angle": "C3-O5-C6", "value_degrees": 113.4}
{"angle": "O5-C6-C7", "value_degrees": 110.3}
{"angle": "C6-C7-C8", "value_degrees": 126.9}
{"angle": "C7-C8-C9", "value_degrees": 123.8}
{"angle": "C8-C9-F10", "value_degrees": 112.8}
{"angle": "C8-C9-F11", "value_degrees": 110.6}
{"angle": "C8-C9-F12", "value_degrees": 112.1}
{"angle": "F10-C9-F11", "value_degrees": 107.2}
{"angle": "F10-C9-F12", "value_degrees": 106.7}
{"angle": "F11-C9-F12", "value_degrees": 107.1}